Computed reaction enthalpies from bond strengths (isolated molecules, 298.15 K, bond dissociation enthalpies in kJ/mol, ±2 kJ/mol)

CN(C)C1CC(C(N)=O)OC1=O + C -> CN + CN(C)C1CC(C=O)OC1=O
Broken: N-C in CN(C)C1CC(C(N)=O)OC1=O 430.9, C-H in C 438.0
Formed: N-C in CN 352.4, C-H in CN(C)C1CC(C=O)OC1=O 385.1
ΔH = 868.9 - 737.5 = 131.4 kJ/mol